Isomers of C7H14N2 (computed, isolated molecules, 298.15 K, machine-learned potential, ±0.8 kJ/mol):

{"isomer": "C=CC/C=C/N(C)CN", "enthalpy_above_the_lowest_of_these_kj_per_mol": 0}
{"isomer": "C=CC/C=C\\N(C)CN", "enthalpy_above_the_lowest_of_these_kj_per_mol": 16}